## Proton affinities, calculated (gas phase, 298.15 K, ±2 kJ/mol)

### CNNc1ccccn1

ion formed: atom, proton affinity (kJ/mol)
CNNc1cccc[nH+]1: N, 983
C[NH2+]Nc1ccccn1: N, 940
CN[NH2+]c1ccccn1: N, 894

### CCNS(=O)(=O)CC(N)=O

CCNS(=O)(=O)CC(N)=[OH+]: O, 877